# Computed geometry and vibrations (gas phase, Å, at the energy minimum)

## C=C(CO/C=C\S)C(F)F, C6H8F2OS

18
C=C(CO/C=C\S)C(F)F
C 0.6514 -1.1519 -0.9090
C 0.9814 0.1208 -0.7060
C 0.0333 1.1714 -0.1968
O -1.2205 0.6334 0.1763
C -1.2238 0.0016 1.3856
C -2.1457 -0.9136 1.6843
S -3.3974 -1.4805 0.6005
C 2.3714 0.5840 -0.9861
F 2.3532 1.6417 -1.8456
F 2.9581 1.0369 0.1586
H -0.3444 -1.5159 -0.7024
H 1.3813 -1.8562 -1.2831
H -0.1668 1.9015 -0.9786
H 0.4848 1.7022 0.6463
H -0.4647 0.3090 2.0943
H -2.1522 -1.3573 2.6670
H -3.1057 -0.6362 -0.3950
H 3.0062 -0.1911 -1.4102

Frequencies (harmonic, cm-1): 27, 32, 65, 105, 140, 207, 233, 240, 303, 357, 406, 474, 550, 555, 637, 700, 728, 741, 756, 842, 885, 954, 964, 988, 1013, 1076, 1084, 1133, 1159, 1242, 1303, 1332, 1371, 1377, 1383, 1428, 1470, 1502, 1683, 1718, 2714, 3032, 3112, 3115, 3155, 3172, 3230, 3250
Zero-point energy: 346.6 kJ/mol
Entropy at 298.15 K (vibrations below 60 cm^-1 counted as 60): 439.3 J/(mol K)
Rotational constants (GHz): 2.978, 0.445, 0.436

## c1cc(COCc2ncncn2)c2ccncc2c1, C14H12N4O

31
c1cc(COCc2ncncn2)c2ccncc2c1
C -1.0401 2.3370 -1.0332
C -1.3183 1.8891 0.2772
C -0.4155 1.1418 0.9934
C -0.7725 0.6335 2.3639
O -0.7917 -0.7845 2.4677
C -1.7279 -1.4046 1.6113
C -1.1750 -1.6537 0.2273
N -0.0248 -2.3252 0.1448
C 0.4524 -2.4546 -1.0891
N -0.1246 -2.0043 -2.2034
C -1.2939 -1.4034 -1.9975
N -1.8700 -1.1942 -0.8152
C 0.8417 0.8211 0.4021
C 1.8468 0.0639 1.0492
C 3.0085 -0.2186 0.3803
N 3.2709 0.1733 -0.8960
C 2.3466 0.8790 -1.5031
C 1.1083 1.2484 -0.9190
C 0.1497 2.0119 -1.6278
H -1.7780 2.9196 -1.5657
H -2.2776 2.1233 0.7211
H -1.7491 1.0377 2.6493
H -0.0401 0.9561 3.1034
H -1.9646 -2.3658 2.0664
H -2.6417 -0.8130 1.5200
H 1.3984 -2.9686 -1.1990
H -1.8230 -1.0428 -2.8700
H 1.6884 -0.3224 2.0447
H 3.7871 -0.7991 0.8560
H 2.5566 1.1895 -2.5213
H 0.3728 2.3297 -2.6379

Frequencies (harmonic, cm-1): 34, 44, 62, 72, 84, 148, 180, 196, 244, 271, 316, 348, 379, 402, 429, 434, 477, 497, 514, 525, 571, 621, 643, 675, 700, 741, 771, 797, 808, 822, 843, 876, 892, 924, 948, 952, 974, 989, 993, 995, 1009, 1037, 1043, 1058, 1079, 1103, 1136, 1158, 1180, 1181, 1204, 1238, 1250, 1268, 1295, 1304, 1316, 1331, 1358, 1389, 1403, 1409, 1423, 1423, 1464, 1472, 1486, 1493, 1502, 1531, 1588, 1607, 1618, 1637, 1669, 3014, 3040, 3094, 3107, 3147, 3173, 3180, 3186, 3189, 3192, 3204, 3218
Zero-point energy: 637.6 kJ/mol
Entropy at 298.15 K (vibrations below 60 cm^-1 counted as 60): 506.2 J/(mol K)
Rotational constants (GHz): 0.518, 0.443, 0.401